# Deprotonation enthalpies (computed, gas phase, 298.15 K, ±0.5 kcal/mol)

## CC(N)CCC(C)(C)C

ion formed	atom	deprotonation enthalpy (kcal/mol)
CC([NH-])CCC(C)(C)C	N	392.3

## CC(N)CCC1CC1

ion formed	atom	deprotonation enthalpy (kcal/mol)
CC([NH-])CCC1CC1	N	392.7

## CC(N)CCN(C)C

ion formed	atom	deprotonation enthalpy (kcal/mol)
CC([NH-])CCN(C)C	N	394.1

## CC(N)CCS(C)(=O)=O

ion formed	atom	deprotonation enthalpy (kcal/mol)
CC(N)C[CH-]S(C)(=O)=O	C	364.1
[CH2-]S(=O)(=O)CCC(C)N	C	365.3
CC([NH-])CCS(C)(=O)=O	N	376.9